Distorted molecules: calculated positions (Å), relaxed positions (Å), forces (eV/Å, ±0.009) and work on the way back, half of force times distance (eV); atoms in the order of the SMILES, hydrogens last

## O=C(CCCO)/N=C/F

{"atoms": ["O", "C", "C", "C", "C", "O", "N", "C", "F", "H", "H", "H", "H", "H", "H", "H", "H"],
 "positions": [[0.063, -1.67, 1.257], [0.003, -1.319, 0.141], [1.091, -0.549, -0.623], [1.516, 0.741, 0.324], [0.27, 1.704, 0.385], [-0.874, 1.199, 0.87], [-0.91, -1.833, -0.914], [-2.078, -1.57, -0.707], [-2.96, -1.891, -1.521], [1.929, -1.157, -0.795], [0.779, -0.137, -1.535], [1.735, 0.427, 1.343], [2.361, 1.234, -0.084], [0.594, 2.503, 1.138], [0.038, 2.146, -0.583], [-0.733, 0.644, 1.633], [-2.524, -0.619, -0.121]],
 "relaxed_positions": [[0.066, -1.656, 1.235], [0.034, -1.344, 0.068], [1.065, -0.452, -0.585], [1.43, 0.724, 0.309], [0.297, 1.732, 0.409], [-0.93, 1.132, 0.808], [-0.919, -1.874, -0.82], [-2.086, -1.44, -0.768], [-3.014, -1.947, -1.572], [1.941, -1.077, -0.773], [0.695, -0.115, -1.554], [1.688, 0.352, 1.302], [2.312, 1.231, -0.086], [0.569, 2.54, 1.093], [0.097, 2.172, -0.567], [-0.776, 0.67, 1.638], [-2.472, -0.646, -0.138]],
 "forces": [[-0.533, -0.432, 2.166], [1.012, -0.194, -5.289], [0.06, 2.756, 3.863], [-2.802, -1.707, -1.054], [3.832, 1.913, 1.088], [-2.728, -1.753, 0.22], [3.511, -1.068, 2.299], [-1.494, 5.816, 2.839], [-3.533, -2.098, -3.085], [1.001, -1.038, -0.045], [-0.777, 0.258, -1.231], [0.092, -0.236, -0.083], [0.709, 0.562, -0.422], [-0.105, -0.32, -1.365], [0.223, 0.055, 0.015], [0.226, -0.048, 0.282], [1.307, -2.462, -0.198]],
 "work": [[-0.028], [0.211], [0.206], [0.143], [0.092], [0.128], [0.114], [0.297], [0.233], [-0.036], [0.047], [0.008], [-0.018], [0.026], [0.007], [-0.005], [0.069]]}

Sum of the work: 1.496 eV. Energy above the relaxed shape: 1.569 eV

## N#Cc1cncs1

{"atoms": ["N", "C", "C", "C", "N", "C", "S", "H", "H"],
 "positions": [[0.113, 2.404, 2.277], [0.167, 1.484, 1.554], [0.038, 0.385, 0.557], [-0.981, 0.023, -0.222], [-0.541, -0.925, -1.079], [0.542, -1.303, -1.104], [1.535, -0.398, -0.173], [-2.049, 0.391, -0.158], [0.974, -2.006, -1.845]],
 "relaxed_positions": [[0.077, 2.299, 2.306], [0.095, 1.477, 1.49], [0.115, 0.47, 0.492], [-0.946, 0.002, -0.241], [-0.648, -0.98, -1.14], [0.624, -1.26, -1.092], [1.549, -0.358, 0.038], [-1.959, 0.358, -0.142], [1.094, -2.007, -1.711]],
 "forces": [[0.261, -1.184, -0.77], [-0.698, -0.449, -0.696], [3.468, 2.11, 1.127], [-1.366, 0.011, 0.304], [-15.058, 1.725, -1.99], [10.363, -3.885, -2.392], [1.778, 2.176, 4.014], [1.571, -0.725, -0.238], [-0.32, 0.222, 0.641]],
 "work": [[0.046], [0.049], [0.187], [-0.027], [0.819], [0.327], [0.479], [0.081], [0.024]]}

Sum of the work: 1.985 eV. Energy above the relaxed shape: 1.877 eV